# Reaction thermochemistry, computed (isolated molecules, 298.15 K, machine-learned potential, ±0.03 eV)

| reaction | type | heat of reaction (eV) | Gibbs energy of reaction (eV) |
| --- | --- | --- | --- |
| O=C1OC(CO)CC1S → O=CC1CC(S)C(=O)O1 + hydrogen, [H][H] | loss of hydrogen from the alcohol | 0.919 | 0.551 |
| O=C1OC(CO)CC1S + methane, C → CC1CC(S)C(=O)O1 + methanol, CO | exchange of groups with methane | 0.240 | 0.158 |
| O=C1OC(CO)CC1S + chlorine, ClCl → O=C1OC(CO)C(Cl)C1S + hydrogen chloride, Cl | chlorination of a saturated carbon | -1.218 | -1.190 |
| O=C1OC(CO)CC1S → C=C1CC(S)C(=O)O1 + water, O | loss of water | 0.351 | -0.130 |
| O=C1OC(CO)CC1[N+](=O)[O-] + methane, C → CC1CC([N+](=O)[O-])C(=O)O1 + methanol, CO | exchange of groups with methane | 0.265 | 0.174 |
| O=C1OC(CO)CC1[N+](=O)[O-] + 3 hydrogen, [H][H] → NC1CC(CO)OC1=O + 2 water, O | reduction of the nitro group with hydrogen | -4.750 | -4.607 |
| O=C1OC(CO)CC1[N+](=O)[O-] + chlorine, ClCl → O=C1OC(CO)CC1(Cl)[N+](=O)[O-] + hydrogen chloride, Cl | chlorination of a saturated carbon | -0.997 | -0.960 |
| O=C1OC(CO)CC1[N+](=O)[O-] → C=C1CC([N+](=O)[O-])C(=O)O1 + water, O | loss of water | 0.400 | -0.093 |